## Reaction thermochemistry, calculated (gas phase, 298.15 K, from a machine-learned potential, ±3 kJ/mol)

reaction                                                                                                     heat of reaction (kJ/mol)  ΔG (kJ/mol)  log10 K
CC(C)(CS(C)(=O)=O)[N+](=O)[O-] + methane, C -> ethane, CC + CC(CS(C)(=O)=O)[N+](=O)[O-]                      18.5                       11.7         -2.1
CC(C)(CS(C)(=O)=O)[N+](=O)[O-] + chlorine, ClCl -> CC(C)(CS(=O)(=O)CCl)[N+](=O)[O-] + hydrogen chloride, Cl  -94.1                      -92.0        16.1
CC(C)(CS(C)(=O)=O)[N+](=O)[O-] + 3 hydrogen, [H][H] -> CC(C)(N)CS(C)(=O)=O + 2 water, O                      -445.7                     -430.7       75.5
CC(C)(CS(C)(=O)=O)[N+](=O)[O-] + chlorine, ClCl -> CC(CCl)(CS(C)(=O)=O)[N+](=O)[O-] + hydrogen chloride, Cl  -113.0                     -110.8       19.4
CC(C)(CS(C)(=O)=O)c1ccccc1 + methane, C -> isopropylbenzene, CC(C)c1ccccc1 + CCS(C)(=O)=O                    12.4                       -4.8         0.8
CC(C)(CS(C)(=O)=O)c1ccccc1 + chlorine, ClCl -> CC(C)(CS(C)(=O)=O)c1ccccc1Cl + hydrogen chloride, Cl          -111.4                     -107.4       18.8
CC(C)(CS(C)(=O)=O)c1ccccc1 + chlorine, ClCl -> CC(C)(CS(C)(=O)=O)c1cccc(Cl)c1 + hydrogen chloride, Cl        -122.0                     -119.1       20.9
CC(C)(CS(C)(=O)=O)c1ccccc1 + chlorine, ClCl -> CC(C)(c1ccccc1)C(Cl)S(C)(=O)=O + hydrogen chloride, Cl        -98.9                      -96.5        16.9